**Deprotonation enthalpies of CC(C)(C)NNC1CS1 (calculated, isolated molecules, 298.15 K, ±2 kJ/mol)**

| ion formed | atom | deprotonation enthalpy (kJ/mol) |
| --- | --- | --- |
| CC(C)(C)[N-]NC1CS1 | N | 1590 |